## Conformers, calculated (isolated molecules, atoms numbered as in the SMILES, hydrogens last, ±0.1 kcal/mol)

### C=C(C)C/C(O)=C\Cc1ccccc1

conformer	shape	relative energy (kcal/mol)
1	C1-C2-C4-C5 -110°; C2-C4-C5-O6 53°; C4-C5-O6-H22 -15°; C5-C7-C8-C9 106°; C7-C8-C9-C10 170°	0.00
2	C1-C2-C4-C5 -107°; C2-C4-C5-O6 53°; C4-C5-O6-H22 -17°; C5-C7-C8-C9 122°; C7-C8-C9-C10 105°	0.07
3	C1-C2-C4-C5 -108°; C2-C4-C5-O6 54°; C4-C5-O6-H22 -18°; C5-C7-C8-C9 -106°; C7-C8-C9-C10 44°	0.13
4	C1-C2-C4-C5 126°; C2-C4-C5-O6 95°; C4-C5-O6-H22 -176°; C5-C7-C8-C9 120°; C7-C8-C9-C10 111°	0.19
5	C1-C2-C4-C5 124°; C2-C4-C5-O6 96°; C4-C5-O6-H22 -178°; C5-C7-C8-C9 -115°; C7-C8-C9-C10 46°	0.71

### C=C(C)C/C(O)=C\F

conformer	shape	relative energy (kcal/mol)
1	C1-C2-C4-C5 105°; C2-C4-C5-O6 -54°; C4-C5-O6-H16 24°	0.00
2	C1-C2-C4-C5 18°; C2-C4-C5-O6 62°; C4-C5-O6-H16 -36°	1.20
3	C1-C2-C4-C5 -113°; C2-C4-C5-O6 73°; C4-C5-O6-H16 -176°	2.01
4	C1-C2-C4-C5 4°; C2-C4-C5-O6 76°; C4-C5-O6-H16 -179°	2.56
5	C1-C2-C4-C5 117°; C2-C4-C5-O6 78°; C4-C5-O6-H16 31°	3.47

### C=C(C)C/C(O)=C\[Si](C)(C)C

conformer	shape	relative energy (kcal/mol)
1	C1-C2-C4-C5 -109°; C2-C4-C5-O6 52°; C4-C5-O6-H19 -12°; C5-C7-Si8-C9 -60°	0.00
2	C1-C2-C4-C5 124°; C2-C4-C5-O6 -58°; C4-C5-O6-H19 -179°; C5-C7-Si8-C9 63°	0.66
3	C1-C2-C4-C5 5°; C2-C4-C5-O6 78°; C4-C5-O6-H19 -179°; C5-C7-Si8-C9 53°	0.79
4	C1-C2-C4-C5 127°; C2-C4-C5-O6 92°; C4-C5-O6-H19 -178°; C5-C7-Si8-C9 85°	1.10

### C=C(C)C/C(O)=C/c1ccc(Cl)cc1

conformer	shape	relative energy (kcal/mol)
1	C1-C2-C4-C5 107°; C2-C4-C5-O6 -52°; C4-C5-O6-H22 13°; C5-C7-C8-C9 -4°	0.00
2	C1-C2-C4-C5 15°; C2-C4-C5-O6 60°; C4-C5-O6-H22 -19°; C5-C7-C8-C9 5°	1.66
3	C1-C2-C4-C5 -108°; C2-C4-C5-O6 -164°; C4-C5-O6-H22 -170°; C5-C7-C8-C9 -139°	1.75
4	C1-C2-C4-C5 -122°; C2-C4-C5-O6 63°; C4-C5-O6-H22 174°; C5-C7-C8-C9 -44°	1.84